## Bond lengths and angles (calculated, isolated molecules, atoms numbered as in the SMILES, hydrogens last)

### CC(=O)OCOCOCCO

bond	length (Å)
C1-C2	1.496
C2=O3	1.203
C2-O4	1.353
O4-C5	1.421
C5-O6	1.398
O6-C7	1.424
C7-O8	1.387
O8-C9	1.427
C9-C10	1.516
C10-O11	1.411

angle	value (degrees)
C1-C2-O3	125.7
C1-C2-O4	110.9
O3-C2-O4	123.3
C2-O4-C5	115.6
O4-C5-O6	110.2
C5-O6-C7	114.5
O6-C7-O8	112.7
C7-O8-C9	116.0
O8-C9-C10	114.7
C9-C10-O11	114.2

### CC(=O)OCOCOCCc1ccccc1

bond	length (Å)
C1-C2	1.498
C2=O3	1.204
C2-O4	1.349
O4-C5	1.426
C5-O6	1.396
O6-C7	1.409
C7-O8	1.396
O8-C9	1.422
C9-C10	1.519
C10-C11	1.504
C11:C12	1.394
C12:C13	1.391
C13:C14	1.391
C14:C15	1.391
C15:C16	1.391
C16:C11	1.395

angle	value (degrees)
C1-C2-O3	125.5
C1-C2-O4	110.8
O3-C2-O4	123.7
C2-O4-C5	115.6
O4-C5-O6	109.9
C5-O6-C7	114.1
O6-C7-O8	112.0
C7-O8-C9	113.4
O8-C9-C10	108.3
C9-C10-C11	111.5
C10-C11-C12	121.1
C10-C11-C16	120.3
C12-C11-C16	118.6
C11-C12-C13	120.8

### CC(=O)OCOCOC[S@@](C)=O

bond	length (Å)
C1-C2	1.491
C2=O3	1.203
C2-O4	1.364
O4-C5	1.417
C5-O6	1.398
O6-C7	1.400
C7-O8	1.406
O8-C9	1.401
C9-S10	1.809
S10-C11	1.793
S10=O12	1.482

angle	value (degrees)
C1-C2-O3	126.3
C1-C2-O4	110.7
O3-C2-O4	123.0
C2-O4-C5	116.4
O4-C5-O6	112.3
C5-O6-C7	115.4
O6-C7-O8	112.8
C7-O8-C9	112.6
O8-C9-S10	111.0
C9-S10-C11	96.6
C9-S10-O12	108.3
C11-S10-O12	106.8

### CC(=O)OCOCOC[SiH3]

bond	length (Å)
C1-C2	1.497
C2=O3	1.203
C2-O4	1.351
O4-C5	1.425
C5-O6	1.393
O6-C7	1.410
C7-O8	1.396
O8-C9	1.427
C9-Si10	1.879

angle	value (degrees)
C1-C2-O3	125.6
C1-C2-O4	110.8
O3-C2-O4	123.5
C2-O4-C5	115.7
O4-C5-O6	110.4
C5-O6-C7	114.2
O6-C7-O8	112.2
C7-O8-C9	113.0
O8-C9-Si10	108.0

### CC(C)(C)COCOCC1CC1

bond	length (Å)
C1-C2	1.526
C2-C3	1.526
C2-C4	1.526
C2-C5	1.521
C5-O6	1.420
O6-C7	1.397
C7-O8	1.400
O8-C9	1.424
C9-C10	1.499
C10-C11	1.504
C11-C12	1.501
C12-C10	1.504

angle	value (degrees)
C1-C2-C3	109.8
C1-C2-C4	109.7
C1-C2-C5	107.6
C3-C2-C4	110.0
C3-C2-C5	109.9
C4-C2-C5	109.8
C2-C5-O6	109.6
C5-O6-C7	113.0
O6-C7-O8	113.4
C7-O8-C9	114.2
O8-C9-C10	114.3
C9-C10-C11	117.2
C9-C10-C12	119.5
C11-C10-C12	59.9